Calculated bonds broken and formed (isolated molecules, 298.15 K, bond dissociation enthalpies in kcal/mol, ±0.5 kcal/mol):

CP(C)C1CCOC1 + ClCl (chlorine) -> Cl (hydrogen chloride) + CP(C)C1COC(Cl)C1: ΔH -35.7 kcal/mol
  broken: H-C in CP(C)C1CCOC1 93.5, Cl-Cl in ClCl (chlorine) 57.8
  formed: H-Cl in Cl (hydrogen chloride) 103.0, C-Cl in CP(C)C1COC(Cl)C1 84.0